Bond lengths and angles (calculated, isolated molecules, atoms numbered as in the SMILES, hydrogens last):

**C=C[C@@H]1CC[C@@H](C2CCC2)C1**

| bond | length (Å) |
| --- | --- |
| C1=C2 | 1.332 |
| C2-C3 | 1.491 |
| C3-C4 | 1.532 |
| C4-C5 | 1.532 |
| C5-C6 | 1.551 |
| C6-C7 | 1.513 |
| C7-C8 | 1.547 |
| C8-C9 | 1.544 |
| C9-C10 | 1.545 |
| C6-C11 | 1.541 |
| C11-C3 | 1.533 |
| C10-C7 | 1.546 |
| C1-H12 | 1.081 |
| C1-H13 | 1.083 |
| C2-H14 | 1.087 |
| C3-H15 | 1.095 |
| C4-H16 | 1.093 |
| C4-H17 | 1.089 |
| C5-H18 | 1.089 |
| C5-H19 | 1.092 |
| C6-H20 | 1.093 |
| C7-H21 | 1.095 |
| C8-H22 | 1.091 |
| C8-H23 | 1.088 |
| C9-H24 | 1.087 |
| C9-H25 | 1.089 |
| C10-H26 | 1.091 |
| C10-H27 | 1.088 |
| C11-H28 | 1.093 |
| C11-H29 | 1.091 |

| angle | value (degrees) |
| --- | --- |
| C1-C2-C3 | 125.4 |
| C2-C3-C4 | 114.0 |
| C2-C3-C11 | 113.6 |
| C4-C3-C11 | 101.5 |
| C3-C4-C5 | 103.9 |
| C4-C5-C6 | 105.9 |
| C5-C6-C7 | 111.5 |
| C5-C6-C11 | 105.0 |
| C7-C6-C11 | 111.9 |
| C6-C7-C8 | 118.9 |
| C6-C7-C10 | 119.5 |
| C8-C7-C10 | 88.1 |
| C7-C8-C9 | 88.2 |
| C8-C9-C10 | 88.2 |

**NC(=O)CC(=O)/C=C/CC1CC1**

| bond | length (Å) |
| --- | --- |
| N1-C2 | 1.356 |
| C2=O3 | 1.215 |
| C2-C4 | 1.523 |
| C4-C5 | 1.518 |
| C5=O6 | 1.220 |
| C5-C7 | 1.470 |
| C7=C8 | 1.340 |
| C8-C9 | 1.497 |
| C9-C10 | 1.502 |
| C10-C11 | 1.501 |
| C11-C12 | 1.505 |
| C12-C10 | 1.502 |
| N1-H13 | 1.003 |
| N1-H14 | 1.005 |
| C4-H15 | 1.084 |
| C4-H16 | 1.088 |
| C7-H17 | 1.082 |
| C8-H18 | 1.085 |
| C9-H19 | 1.094 |
| C9-H20 | 1.095 |
| C10-H21 | 1.082 |
| C11-H22 | 1.079 |
| C11-H23 | 1.080 |
| C12-H24 | 1.079 |
| C12-H25 | 1.081 |

| angle | value (degrees) |
| --- | --- |
| N1-C2-O3 | 123.7 |
| N1-C2-C4 | 113.9 |
| O3-C2-C4 | 122.4 |
| C2-C4-C5 | 110.0 |
| C4-C5-O6 | 119.5 |
| C4-C5-C7 | 119.6 |
| O6-C5-C7 | 120.8 |
| C5-C7-C8 | 123.4 |
| C7-C8-C9 | 125.0 |
| C8-C9-C10 | 115.2 |
| C9-C10-C11 | 119.0 |
| C9-C10-C12 | 119.3 |
| C11-C10-C12 | 60.2 |
| C10-C11-C12 | 60.0 |

**c1nn[nH]c1CO[C@@H]1CCC[C@H]2CCN[C@@H]21**

| bond | length (Å) |
| --- | --- |
| C1:N2 | 1.361 |
| N2:N3 | 1.305 |
| N3:N4 | 1.340 |
| N4:C5 | 1.347 |
| C5-C6 | 1.497 |
| C6-O7 | 1.411 |
| O7-C8 | 1.426 |
| C8-C9 | 1.530 |
| C9-C10 | 1.531 |
| C10-C11 | 1.533 |
| C11-C12 | 1.517 |
| C12-C13 | 1.520 |
| C13-C14 | 1.532 |
| C14-N15 | 1.490 |
| N15-C16 | 1.473 |
| C5:C1 | 1.374 |
| C16-C8 | 1.519 |
| C16-C12 | 1.521 |
| C1-H17 | 1.075 |
| N4-H18 | 1.029 |
| C6-H19 | 1.095 |
| C6-H20 | 1.089 |
| C8-H21 | 1.095 |
| C9-H22 | 1.091 |
| C9-H23 | 1.094 |
| C10-H24 | 1.092 |
| C10-H25 | 1.090 |
| C11-H26 | 1.091 |
| C11-H27 | 1.095 |
| C12-H28 | 1.095 |
| C13-H29 | 1.093 |
| C13-H30 | 1.089 |
| C14-H31 | 1.088 |
| C14-H32 | 1.090 |
| N15-H33 | 1.011 |
| C16-H34 | 1.098 |

| angle | value (degrees) |
| --- | --- |
| N2-C1-C5 | 108.6 |
| C1-N2-N3 | 108.7 |
| N2-N3-N4 | 107.4 |
| N3-N4-C5 | 111.4 |
| N4-C5-C6 | 121.6 |
| N4-C5-C1 | 103.9 |
| C6-C5-C1 | 134.5 |
| C5-C6-O7 | 111.2 |
| C6-O7-C8 | 114.2 |
| O7-C8-C9 | 110.5 |
| O7-C8-C16 | 108.1 |
| C9-C8-C16 | 107.9 |
| C8-C9-C10 | 112.2 |
| C9-C10-C11 | 112.6 |

**c1nn[nH]c1CO[C@@H]1CCC[C@H]2CCN[C@H]21**

| bond | length (Å) |
| --- | --- |
| C1:N2 | 1.361 |
| N2:N3 | 1.305 |
| N3:N4 | 1.340 |
| N4:C5 | 1.348 |
| C5-C6 | 1.499 |
| C6-O7 | 1.412 |
| O7-C8 | 1.423 |
| C8-C9 | 1.528 |
| C9-C10 | 1.542 |
| C10-C11 | 1.527 |
| C11-C12 | 1.526 |
| C12-C13 | 1.529 |
| C13-C14 | 1.518 |
| C14-N15 | 1.472 |
| N15-C16 | 1.479 |
| C5:C1 | 1.374 |
| C16-C8 | 1.517 |
| C16-C12 | 1.548 |
| C1-H17 | 1.075 |
| N4-H18 | 1.030 |
| C6-H19 | 1.089 |
| C6-H20 | 1.094 |
| C8-H21 | 1.095 |
| C9-H22 | 1.091 |
| C9-H23 | 1.091 |
| C10-H24 | 1.092 |
| C10-H25 | 1.089 |
| C11-H26 | 1.090 |
| C11-H27 | 1.093 |
| C12-H28 | 1.093 |
| C13-H29 | 1.088 |
| C13-H30 | 1.092 |
| C14-H31 | 1.095 |
| C14-H32 | 1.089 |
| N15-H33 | 1.010 |
| C16-H34 | 1.094 |

| angle | value (degrees) |
| --- | --- |
| N2-C1-C5 | 108.7 |
| C1-N2-N3 | 108.7 |
| N2-N3-N4 | 107.4 |
| N3-N4-C5 | 111.4 |
| N4-C5-C6 | 122.3 |
| N4-C5-C1 | 103.8 |
| C6-C5-C1 | 134.0 |
| C5-C6-O7 | 111.9 |
| C6-O7-C8 | 114.2 |
| O7-C8-C9 | 111.6 |
| O7-C8-C16 | 107.3 |
| C9-C8-C16 | 111.0 |
| C8-C9-C10 | 111.9 |
| C9-C10-C11 | 111.2 |